## Bond strengths of CC(C)(C)c1csnn1, computed (gas phase, 298.15 K, from a machine-learned potential, ±0.02 eV)

| bond | radicals formed | bond dissociation enthalpy (eV) |
| --- | --- | --- |
| C-C | methyl radical, [CH3] + C[C](C)c1csnn1 | 3.365 |
| C-H | [CH2]C(C)(C)c1csnn1 + hydrogen atom, [H] | 4.459 |
| C-C | tert-butyl radical, C[C](C)C + [c]1csnn1 | 4.605 |
| C-H | CC(C)(C)c1[c]snn1 + hydrogen atom, [H] | 5.131 |